Bonds broken and formed, computed (gas phase, 298.15 K, bond dissociation enthalpies in kJ/mol, ±3 kJ/mol)

N#Cc1cc(F)cc(C(F)(F)F)n1 + ClCl (chlorine) → N#Cc1nc(C(F)(F)F)cc(F)c1Cl + Cl (hydrogen chloride): ΔH -99 kJ/mol
  broken: C-H in N#Cc1cc(F)cc(C(F)(F)F)n1 494, Cl-Cl in ClCl (chlorine) 242
  formed: C-Cl in N#Cc1nc(C(F)(F)F)cc(F)c1Cl 404, H-Cl in Cl (hydrogen chloride) 431

NC(=O)c1cc(C(F)(F)F)cc(Cl)n1 + Cl (hydrogen chloride) → NC(=O)Cl + FC(F)(F)c1ccnc(Cl)c1: ΔH 43 kJ/mol
  broken: C-C in NC(=O)c1cc(C(F)(F)F)cc(Cl)n1 421, Cl-H in Cl (hydrogen chloride) 431
  formed: C-Cl in NC(=O)Cl 353, C-H in FC(F)(F)c1ccnc(Cl)c1 456

NC(=O)c1cc(N)nc(C2CC2)c1 + CCl (chloromethane) → CC(N)=O (acetamide) + Nc1cc(Cl)cc(C2CC2)n1: ΔH 3 kJ/mol
  broken: C-C in NC(=O)c1cc(N)nc(C2CC2)c1 417, C-Cl in CCl (chloromethane) 350
  formed: C-C in CC(N)=O (acetamide) 367, C-Cl in Nc1cc(Cl)cc(C2CC2)n1 397